Calculated electron affinities of radicals (gas phase, 298.15 K, ±2 kJ/mol):

radical                 anion                    electron affinity (kJ/mol)
CCCNC(=O)N[CH]C(=O)OC   CCCNC(=O)N[CH-]C(=O)OC   169
CCCNC(=O)NC[NH]         CCCNC(=O)NC[NH-]         179
[CH2]C(=O)OCNC(=O)NCCC  [CH2-]C(=O)OCNC(=O)NCCC  213
CCC[N]C(=O)NCC(C)C      CCC[N-]C(=O)NCC(C)C      232
CCCNC(=O)[N]CC(C)C      CCCNC(=O)[N-]CC(C)C      233
CCCNC(=O)[N]CN(C)C      CCCNC(=O)[N-]CN(C)C      241
CCC[N]C(=O)NCN(C)C      CCC[N-]C(=O)NCN(C)C      243
CCC[N]C(=O)NCN          CCC[N-]C(=O)NCN          244
CCCNC(=O)[N]CN          CCCNC(=O)[N-]CN          246
CCCNC(=O)[N]CCc1ccccc1  CCCNC(=O)[N-]CCc1ccccc1  246
CCC[N]C(=O)NCCN         CCC[N-]C(=O)NCCN         246
CCCNC(=O)[N]CCN         CCCNC(=O)[N-]CCN         246
CCC[N]C(=O)NCCc1ccccc1  CCC[N-]C(=O)NCCc1ccccc1  247
CCC[N]C(=O)NCC(=O)OC    CCC[N-]C(=O)NCC(=O)OC    249
CCCNC(=O)[N]CC(=O)OC    CCCNC(=O)[N-]CC(=O)OC    255
CCC[N]C(=O)NCOC(C)=O    CCC[N-]C(=O)NCOC(C)=O    262
CCCNC(=O)[N]CF          CCCNC(=O)[N-]CF          263
CCC[N]C(=O)NCF          CCC[N-]C(=O)NCF          270
CCCNC(=O)[N]COC(C)=O    CCCNC(=O)[N-]COC(C)=O    273